**Heats of reaction, computed (gas phase, 298.15 K, from a machine-learned potential, ±0.7 kcal/mol)**

reaction: type; heat of reaction (kcal/mol); ΔG (kcal/mol)
O=CN1CCN(S)CC1 + ClCl (chlorine) → O=CN1CCN(S)C(Cl)C1 + Cl (hydrogen chloride): chlorination of a saturated carbon; -34.1; -33.3
O=CN1CCN(S)CC1 + ClCl (chlorine) → O=CN1CCN(S)CC1Cl + Cl (hydrogen chloride): chlorination of a saturated carbon; -30.0; -29.4
O=[N+]([O-])N1CCN(Br)CC1 + ClCl (chlorine) → O=[N+]([O-])N1CCN(Br)C(Cl)C1 + Cl (hydrogen chloride): chlorination of a saturated carbon; -30.2; -29.5
O=[N+]([O-])N1CCN(Br)CC1 + ClCl (chlorine) → O=[N+]([O-])N1CCN(Br)CC1Cl + Cl (hydrogen chloride): chlorination of a saturated carbon; -29.2; -28.5
O=[N+]([O-])N1CCN(CO)CC1 → O=CN1CCN([N+](=O)[O-])CC1 + [H][H] (hydrogen): loss of hydrogen from the alcohol; 2.6; -6.3
O=[N+]([O-])N1CCN(CO)CC1 + ClCl (chlorine) → O=[N+]([O-])N1CCN(C(O)Cl)CC1 + Cl (hydrogen chloride): chlorination of a saturated carbon; -36.3; -35.9
O=[N+]([O-])N1CCN(Cc2ccccc2)CC1 + ClCl (chlorine) → O=[N+]([O-])N1CCN(C(Cl)c2ccccc2)CC1 + Cl (hydrogen chloride): chlorination of a saturated carbon; -32.8; -32.0
O=[N+]([O-])N1CCN(Cc2ccccc2)CC1 + ClCl (chlorine) → O=[N+]([O-])N1CCN(Cc2cccc(Cl)c2)CC1 + Cl (hydrogen chloride): chlorination of the aromatic ring; -29.5; -28.7